**Reaction enthalpies from bond strengths (computed, gas phase, 298.15 K, bond dissociation enthalpies in kJ/mol, from a machine-learned potential, ±2 kJ/mol)**

CC(=O)c1nc(C)co1 + hydrogen chloride, Cl → acetyl chloride, CC(=O)Cl + Cc1cocn1; broken C-C in CC(=O)c1nc(C)co1 431, Cl-H in hydrogen chloride, Cl 431; formed C-Cl in acetyl chloride, CC(=O)Cl 352, C-H in Cc1cocn1 496; ΔH 862 - 848 = 14 kJ/mol

CC(=O)c1ncco1 + methane, C → CC(=O)c1ncc(C)o1 + hydrogen, [H][H]; broken C-H in CC(=O)c1ncco1 508, C-H in methane, C 438; formed C-C in CC(=O)c1ncc(C)o1 483, H-H in hydrogen, [H][H] 435; ΔH 946 - 918 = 28 kJ/mol